## Conformers of CCO[C@@]12CCCO[C@]1(C)OCC[C@@H]2NC(=O)c1cnc[nH]1, computed (isolated molecules, atoms numbered as in the SMILES, hydrogens last, ±0.004 eV)

conformer: shape | energy above the lowest (eV)
- 1: C1-C2-O3-C4 -169°; C2-O3-C4-C5 64°; C13-C14-N15-C16 113°; C14-N15-C16-O17 -4°; N15-C16-C18-C19 -3°; O3 on C4 equatorial; C14 on C4 axial; C10 on C9 axial; O11 on C9 equatorial; O3 on C4 axial; C5 on C4 equatorial; O8 on C9 axial; C10 on C9 equatorial; N15 on C14 axial; hydrogen bond N15-H···O8 2.15 Å | 0.000
- 2: C1-C2-O3-C4 -173°; C2-O3-C4-C5 -48°; C13-C14-N15-C16 122°; C14-N15-C16-O17 -8°; N15-C16-C18-C19 -3°; O3 on C4 axial; C14 on C4 equatorial; C10 on C9 equatorial; O11 on C9 axial; O3 on C4 equatorial; C5 on C4 axial; O8 on C9 equatorial; C10 on C9 axial; N15 on C14 equatorial | 0.079
- 3: C1-C2-O3-C4 -178°; C2-O3-C4-C5 -21°; C13-C14-N15-C16 122°; C14-N15-C16-O17 -4°; N15-C16-C18-C19 -1°; O3 on C4 equatorial; C14 on C4 axial; C10 on C9 axial; O11 on C9 equatorial; O3 on C4 axial; C5 on C4 equatorial; O8 on C9 axial; C10 on C9 equatorial; N15 on C14 axial; hydrogen bond N15-H···O8 2.25 Å | 0.114
- 4: C1-C2-O3-C4 170°; C2-O3-C4-C5 -62°; C13-C14-N15-C16 69°; C14-N15-C16-O17 -12°; N15-C16-C18-C19 1° | 0.195
- 5: C1-C2-O3-C4 -147°; C2-O3-C4-C5 172°; C13-C14-N15-C16 80°; C14-N15-C16-O17 -10°; N15-C16-C18-C19 0° | 0.313